Reaction enthalpies from bond strengths (calculated, isolated molecules, 298.15 K, bond dissociation enthalpies in kJ/mol, from a machine-learned potential, ±2 kJ/mol):

CC(=O)Oc1ncc(C(C)=O)cn1 + bromine, BrBr → CC(=O)Br + CC(=O)Oc1ncc(Br)cn1; broken C-C in CC(=O)Oc1ncc(C(C)=O)cn1 415.0, Br-Br in bromine, BrBr 192.5; formed C-Br in CC(=O)Br 290.0, C-Br in CC(=O)Oc1ncc(Br)cn1 345.5; ΔH 607.5 - 635.5 = -28.0 kJ/mol

CC(=O)NCOCCl + hydrogen chloride, Cl → chlorine, ClCl + COCNC(C)=O; broken Cl-C in CC(=O)NCOCCl 354.7, Cl-H in hydrogen chloride, Cl 431.1; formed Cl-Cl in chlorine, ClCl 242.0, C-H in COCNC(C)=O 410.5; ΔH 785.8 - 652.5 = 133.3 kJ/mol